Electron affinities of radicals (calculated, gas phase, 298.15 K, from a machine-learned potential, ±0.5 kcal/mol)

| radical | anion | electron affinity (kcal/mol) |
| --- | --- | --- |
| FC(F)(F)N1CCN([S])CC1 | FC(F)(F)N1CCN([S-])CC1 | 39.1 |